Calculated isomers (gas phase, 298.15 K)

**C9H18O2Si (±0.2 kcal/mol)**

isomer: enthalpy above the lowest of these (kcal/mol)
CCCC(=O)/C=C(/O)[Si](C)(C)C: 7.4
CCCC(=O)/C=C(\O)[Si](C)(C)C: 0.0

**C7H9F3O4 (±0.6 kcal/mol)**

C=C[C@H](OC(=O)COC)OC(F)(F)F: 32.6
C=CCCOC(=O)OCOC(F)(F)F: 17.4
CC(=O)C[C@H](O)C(=O)COC(F)(F)F: 13.6
C[C@H](CC=O)OC(=O)COC(F)(F)F: 10.9
CC(=O)CCC(=O)OCOC(F)(F)F: 0.0

**C7H8BN5O5S2 (±0.3 kcal/mol)**

C[C@H](C(=O)c1nsc(B(O)O)n1)[C@@H](O)Sc1nnon1: 0.4
C[C@H](C(=O)c1nsc(B(O)O)n1)[C@H](O)Sc1nnon1: 0.0

**C11H14O3 (±0.2 kcal/mol)**

COO[C@H]1C[C@H](c2ccccc2)CO1: 0.6
COO[C@H]1C[C@@H](c2ccccc2)CO1: 0.0

**C8H7NO2 (±0.2 kcal/mol)**

C#C[C@H]1C(=O)NC(=O)[C@H]1C=C: 1.6
C#C[C@H]1C(=O)NC(=O)[C@@H]1C=C: 0.0

**C8H18N2O2Si (±0.2 kcal/mol)**

CO/C(C[Si](C)(C)C)=N\CC(N)=O: 4.9
CO/C(C[Si](C)(C)C)=N/CC(N)=O: 0.0

**C5H6F3NO3 (±0.5 kcal/mol)**

C=CCN(OC(F)(F)F)C(=O)O: 15.6
O=C(O)[C@H]1N[C@@H]1OCC(F)(F)F: 0.0

**C10H10FNO3S (±0.3 kcal/mol)**

C[S@](=O)/C=N/OC(=O)Cc1ccc(F)cc1: 1.9
C[S@](=O)/C=N\OC(=O)Cc1ccc(F)cc1: 0.0